Reaction thermochemistry, calculated (gas phase, 298.15 K, from a machine-learned potential, ±0.6 kcal/mol)

reaction: type | reaction enthalpy (kcal/mol)
COC1CC1NO + [H][H] → COCCCNO: opening of the three-membered ring with hydrogen | -35.0
COC1CC1NO + [H][H] → COCC(C)NO: opening of the three-membered ring with hydrogen | -38.5
COC1(C)CSCN1 + OO → COC1(C)CS(=O)CN1 + O: oxidation of the sulfur atom with hydrogen peroxide | -53.5
COC1(C)CSCN1 + ClCl → COC1(C)CSC(Cl)N1 + Cl: chlorination of a saturated carbon | -31.5
C=COC(S)C=C + BrBr → C=CC(S)OC(Br)CBr: addition of bromine to the C=C bond | -28.9
C=COC(S)C=C + [H][H] → C=CC(S)OCC: hydrogenation of the C=C bond | -29.1
COCOCOCCl + ClCl → COCOCOC(Cl)Cl + Cl: chlorination of a saturated carbon | -25.4
COCOCOCCl + ClCl → ClCOCOCOCCl + Cl: chlorination of a saturated carbon | -31.3
NNC1CCCCCC1 + ClCl → NNC1(Cl)CCCCCC1 + Cl: chlorination of a saturated carbon | -38.4
NNC1CCCCCC1 + ClCl → NNC1CCCCC(Cl)C1 + Cl: chlorination of a saturated carbon | -31.3
Nc1cc(O)ccn1 + ClCl → Nc1nccc(O)c1Cl + Cl: chlorination of the aromatic ring | -30.7
Nc1cc(O)ccn1 + O[N+](=O)[O-] → Nc1nccc(O)c1[N+](=O)[O-] + O: nitration of the aromatic ring with nitric acid | -34.7
NCC1CCN(F)C1 + ClCl → NCC1(Cl)CCN(F)C1 + Cl: chlorination of a saturated carbon | -32.8
NCC1CCN(F)C1 + ClCl → NCC1CCN(F)C1Cl + Cl: chlorination of a saturated carbon | -30.1
O=C(O)CCC(O)F + ClCl → O=C(O)C(Cl)CC(O)F + Cl: chlorination of a saturated carbon | -23.5
O=C(O)CCC(O)F + C → CC(O)F + CCC(=O)O: exchange of groups with methane | 3.6